**Enthalpies of homolysis, computed (isolated molecules, 298.15 K, ±3 kJ/mol)**

**C(=Cc1ccccc1CC1CCCCSCC1)c1cnsc1**

bond: radicals formed; enthalpy of homolysis (kJ/mol)
- C-C: [CH]=Cc1ccccc1CC1CCCCSCC1 + [c]1cnsc1; 512.5
- C-C: [CH]=Cc1cnsc1 + [c]1ccccc1CC1CCCCSCC1; 491.5
- C-H: [c]1sncc1C=Cc1ccccc1CC1CCCCSCC1 + hydrogen atom, [H]; 488.6
- C-H: [c]1ccc(C=Cc2cnsc2)c(CC2CCCCSCC2)c1 + hydrogen atom, [H]; 471.9
- C-H: [c]1ccc(CC2CCCCSCC2)c(C=Cc2cnsc2)c1 + hydrogen atom, [H]; 471.2
- C-H: [c]1cccc(CC2CCCCSCC2)c1C=Cc1cnsc1 + hydrogen atom, [H]; 470.3
- C-H: [c]1cccc(C=Cc2cnsc2)c1CC1CCCCSCC1 + hydrogen atom, [H]; 470.1
- C-H: [c]1nscc1C=Cc1ccccc1CC1CCCCSCC1 + hydrogen atom, [H]; 463.7
- C-H: [C](=Cc1ccccc1CC1CCCCSCC1)c1cnsc1 + hydrogen atom, [H]; 442.0
- C-C: [c]1ccccc1C=Cc1cnsc1 + [CH2]C1CCCCSCC1; 436.2
- C-H: [C](=Cc1cnsc1)c1ccccc1CC1CCCCSCC1 + hydrogen atom, [H]; 432.2
- C-H: [CH]1CCSCCC(Cc2ccccc2C=Cc2cnsc2)C1 + hydrogen atom, [H]; 409.8
- C-H: [CH]1CCC(Cc2ccccc2C=Cc2cnsc2)CCSC1 + hydrogen atom, [H]; 403.2
- C-H: [CH]1CCCSCCC1Cc1ccccc1C=Cc1cnsc1 + hydrogen atom, [H]; 400.9
- C-H: [CH]1CSCCCCC1Cc1ccccc1C=Cc1cnsc1 + hydrogen atom, [H]; 398.6
- C-H: [CH]1CCCC(Cc2ccccc2C=Cc2cnsc2)CCS1 + hydrogen atom, [H]; 391.3
- C-H: [CH]1CC(Cc2ccccc2C=Cc2cnsc2)CCCCS1 + hydrogen atom, [H]; 385.8
- C-H: C(=Cc1ccccc1C[C]1CCCCSCC1)c1cnsc1 + hydrogen atom, [H]; 385.5
- C-H: [CH](c1ccccc1C=Cc1cnsc1)C1CCCCSCC1 + hydrogen atom, [H]; 378.9
- C-C: [CH2]c1ccccc1C=Cc1cnsc1 + [CH]1CCCCSCC1; 309.3

**C(=Cc1cccnn1)c1cccnc1**

- C-C: [CH]=Cc1cccnn1 + [c]1cccnc1; 491.3
- C-C: [CH]=Cc1cccnc1 + [c]1cccnn1; 480.2
- C-H: [c]1cncc(C=Cc2cccnn2)c1 + hydrogen atom, [H]; 472.6
- C-H: [c]1ccncc1C=Cc1cccnn1 + hydrogen atom, [H]; 465.3
- C-H: [c]1cnnc(C=Cc2cccnc2)c1 + hydrogen atom, [H]; 465.3
- C-H: [c]1ccnnc1C=Cc1cccnc1 + hydrogen atom, [H]; 460.3
- C-H: [c]1ccc(C=Cc2cccnc2)nn1 + hydrogen atom, [H]; 457.0
- C-H: [C](=Cc1cccnc1)c1cccnn1 + hydrogen atom, [H]; 450.8
- C-H: [c]1ccc(C=Cc2cccnn2)cn1 + hydrogen atom, [H]; 450.1
- C-H: [c]1ncccc1C=Cc1cccnn1 + hydrogen atom, [H]; 441.7
- C-H: [C](=Cc1cccnn1)c1cccnc1 + hydrogen atom, [H]; 436.0

**C(=Cc1cncnn1)CSCc1nncs1**

- C-C: [CH]=CCSCc1nncs1 + [c]1cncnn1; 487.7
- C-H: [c]1nnc(CSCC=Cc2cncnn2)s1 + hydrogen atom, [H]; 476.4
- C-H: [c]1ncc(C=CCSCc2nncs2)nn1 + hydrogen atom, [H]; 462.4
- C-H: [C](=Cc1cncnn1)CSCc1nncs1 + hydrogen atom, [H]; 455.3
- C-H: [C](=CCSCc1nncs1)c1cncnn1 + hydrogen atom, [H]; 447.7
- C-H: [c]1ncnnc1C=CCSCc1nncs1 + hydrogen atom, [H]; 438.9
- C-C: [CH2]SCC=Cc1cncnn1 + [c]1nncs1; 427.8
- C-C: [CH]=Cc1cncnn1 + [CH2]SCc1nncs1; 409.3
- C-H: [CH](SCC=Cc1cncnn1)c1nncs1 + hydrogen atom, [H]; 362.6
- C-H: [CH](C=Cc1cncnn1)SCc1nncs1 + hydrogen atom, [H]; 337.9
- C-S: [S]CC=Cc1cncnn1 + [CH2]c1nncs1; 280.2
- C-S: [CH2]C=Cc1cncnn1 + [S]Cc1nncs1; 250.9

**C(=Cc1nc[nH]n1)c1ccc2scnc2c1**

- C-C: [CH]=Cc1ccc2scnc2c1 + [c]1nc[nH]n1; 527.3
- C-C: [CH]=Cc1nc[nH]n1 + [c]1ccc2scnc2c1; 500.7
- C-H: [c]1nc(C=Cc2ccc3scnc3c2)n[nH]1 + hydrogen atom, [H]; 493.6
- C-H: [c]1c(C=Cc2nc[nH]n2)ccc2scnc12 + hydrogen atom, [H]; 478.9
- C-H: [c]1cc(C=Cc2nc[nH]n2)cc2ncsc12 + hydrogen atom, [H]; 473.9
- C-H: [c]1cc2scnc2cc1C=Cc1nc[nH]n1 + hydrogen atom, [H]; 471.1
- C-H: [C](=Cc1ccc2scnc2c1)c1nc[nH]n1 + hydrogen atom, [H]; 468.5
- C-H: [c]1nc2cc(C=Cc3nc[nH]n3)ccc2s1 + hydrogen atom, [H]; 462.2
- C-H: [C](=Cc1nc[nH]n1)c1ccc2scnc2c1 + hydrogen atom, [H]; 446.7
- N-H: C(=Cc1ccc2scnc2c1)C1=N[N]C=N1 + hydrogen atom, [H]; 410.2